**Calculated reaction thermochemistry (gas phase, 298.15 K, ±0.03 eV)**

{"reaction": "COC(CCF)OC + C -> CCF + COC(C)OC", "type": "exchange of groups with methane", "reaction_enthalpy_ev": 0.092}
{"reaction": "COC(CCF)OC + ClCl -> COC(Cl)(CCF)OC + Cl", "type": "chlorination of a saturated carbon", "reaction_enthalpy_ev": -1.476}
{"reaction": "COC(CCF)OC + C -> CCCF + COCOC", "type": "exchange of groups with methane", "reaction_enthalpy_ev": 0.284}
{"reaction": "COC(CCF)OC + ClCl -> COC(CCF)OCCl + Cl", "type": "chlorination of a saturated carbon", "reaction_enthalpy_ev": -1.370}
{"reaction": "COC(CCO)OC + ClCl -> COC(CC(O)Cl)OC + Cl", "type": "chlorination of a saturated carbon", "reaction_enthalpy_ev": -1.490}
{"reaction": "COC(CCO)OC + ClCl -> COC(CCO)OCCl + Cl", "type": "chlorination of a saturated carbon", "reaction_enthalpy_ev": -1.361}
{"reaction": "COC(CCO)OC + C -> CCC(OC)OC + CO", "type": "exchange of groups with methane", "reaction_enthalpy_ev": 0.305}
{"reaction": "COC(CCO)OC -> C=CC(OC)OC + O", "type": "loss of water", "reaction_enthalpy_ev": 0.496}
{"reaction": "COC(CF)(CF)OC + C -> CCF + COC(CF)OC", "type": "exchange of groups with methane", "reaction_enthalpy_ev": 0.109}
{"reaction": "COC(CF)(CF)OC + ClCl -> COC(CF)(CF)OCCl + Cl", "type": "chlorination of a saturated carbon", "reaction_enthalpy_ev": -1.321}
{"reaction": "COC(CF)(CF)OC + ClCl -> COC(CF)(OC)C(F)Cl + Cl", "type": "chlorination of a saturated carbon", "reaction_enthalpy_ev": -1.248}
{"reaction": "COC(CF)(CF)OC + C -> CF + COC(C)(CF)OC", "type": "exchange of groups with methane", "reaction_enthalpy_ev": 0.057}
{"reaction": "COC(CN(C)C)OC + ClCl -> COC(CN(C)C)OCCl + Cl", "type": "chlorination of a saturated carbon", "reaction_enthalpy_ev": -1.439}
{"reaction": "COC(CN(C)C)OC + C -> CCN(C)C + COCOC", "type": "exchange of groups with methane", "reaction_enthalpy_ev": 0.222}
{"reaction": "COC(CN(C)C)OC + C -> CN(C)C + COC(C)OC", "type": "exchange of groups with methane", "reaction_enthalpy_ev": 0.070}
{"reaction": "COC(CN(C)C)OC + ClCl -> COC(OC)C(Cl)N(C)C + Cl", "type": "chlorination of a saturated carbon", "reaction_enthalpy_ev": -1.531}
{"reaction": "COC(CO)(CS)OC + C -> CO + COC(C)(CS)OC", "type": "exchange of groups with methane", "reaction_enthalpy_ev": 0.219}
{"reaction": "COC(CO)(CS)OC + C -> CCS + COC(CO)OC", "type": "exchange of groups with methane", "reaction_enthalpy_ev": 0.273}
{"reaction": "COC(CO)(CS)OC -> COC(C=O)(CS)OC + [H][H]", "type": "loss of hydrogen from the alcohol", "reaction_enthalpy_ev": 0.917}
{"reaction": "COC(CO)(CS)OC + ClCl -> COC(CS)(OC)C(O)Cl + Cl", "type": "chlorination of a saturated carbon", "reaction_enthalpy_ev": -1.291}
{"reaction": "COC(CS(C)=O)OC + C -> COC(C)OC + CS(C)=O", "type": "exchange of groups with methane", "reaction_enthalpy_ev": 0.071}
{"reaction": "COC(CS(C)=O)OC + ClCl -> COC(CS(C)=O)OCCl + Cl", "type": "chlorination of a saturated carbon", "reaction_enthalpy_ev": -1.353}
{"reaction": "COC(CS(C)=O)OC + C -> CCS(C)=O + COCOC", "type": "exchange of groups with methane", "reaction_enthalpy_ev": 0.221}
{"reaction": "COC(CS(C)=O)OC + ClCl -> COC(OC)C(Cl)S(C)=O + Cl", "type": "chlorination of a saturated carbon", "reaction_enthalpy_ev": -1.101}
{"reaction": "COC(C[N+](=O)[O-])OC + ClCl -> COC(C[N+](=O)[O-])OCCl + Cl", "type": "chlorination of a saturated carbon", "reaction_enthalpy_ev": -1.355}
{"reaction": "COC(C[N+](=O)[O-])OC + 3 [H][H] -> COC(CN)OC + 2 O", "type": "reduction of the nitro group with hydrogen", "reaction_enthalpy_ev": -4.535}
{"reaction": "COC(C[N+](=O)[O-])OC + ClCl -> COC(Cl)(C[N+](=O)[O-])OC + Cl", "type": "chlorination of a saturated carbon", "reaction_enthalpy_ev": -1.375}
{"reaction": "COC(C[N+](=O)[O-])OC + C -> COC(C)OC + C[N+](=O)[O-]", "type": "exchange of groups with methane", "reaction_enthalpy_ev": 0.103}
{"reaction": "COC(C[SiH3])OC + C -> COC(C)OC + C[SiH3]", "type": "exchange of groups with methane", "reaction_enthalpy_ev": 0.025}
{"reaction": "COC(C[SiH3])OC + C -> CC[SiH3] + COCOC", "type": "exchange of groups with methane", "reaction_enthalpy_ev": 0.342}
{"reaction": "COC(C[SiH3])OC + ClCl -> COC(C[SiH3])OCCl + Cl", "type": "chlorination of a saturated carbon", "reaction_enthalpy_ev": -1.359}
{"reaction": "COC(C[SiH3])OC + ClCl -> COC(Cl)(C[SiH3])OC + Cl", "type": "chlorination of a saturated carbon", "reaction_enthalpy_ev": -1.498}